## Isomers (computed, isolated molecules, 298.15 K, ±0.012 eV)

### C10H8N2O3

isomer: enthalpy above the lowest of these (eV)
- N#Cc1ccc(/C(CC(=O)O)=N\O)cc1: 0.087
- N#Cc1ccc(/C(CC(=O)O)=N/O)cc1: 0.000

### C6H11NO3S

- O=[N+]([O-])[C@H]1SCC[C@H]1CCO: 2.893
- CS(=O)(=O)N1CC[C@H](C=O)C1: 0.877
- C=CCNC(=O)CS(C)(=O)=O: 0.718
- COCCSC(=O)CC(N)=O: 0.089
- CSCC(=O)OC(=O)CCN: 0.000

### C12H19BrN2OS

- Br[C@H]1C[C@@H]2CCOC[C@H]2[C@H]1/C=N\[C@H]1CNCS1: 0.307
- Br[C@H]1C[C@H]2CCOC[C@@H]2[C@@H]1/C=N\[C@@H]1CNCS1: 0.256
- Br[C@H]1C[C@H]2CCOC[C@@H]2[C@@H]1/C=N/[C@H]1CNCS1: 0.022
- Br[C@H]1C[C@@H]2CCOC[C@H]2[C@@H]1/C=N/[C@@H]1CNCS1: 0.000